Geometry and vibrations (calculated, isolated molecules, Å, at the energy minimum)

CP(C)c1nnc2ccc(NS(=O)(=O)[C@@]3([N+](=O)[O-])C[C@H]3Br)nc2n1, C11H12BrN6O4PS

36
CP(C)c1nnc2ccc(NS(=O)(=O)[C@@]3([N+](=O)[O-])C[C@H]3Br)nc2n1
C -1.236 4.225 -1.999
P -2.552 3.854 -0.784
C -2.461 5.330 0.302
C -1.651 2.663 0.272
N -2.118 2.591 1.565
N -1.586 1.735 2.380
C -0.597 0.927 1.914
C 0.003 -0.012 2.786
C 0.986 -0.815 2.294
C 1.339 -0.667 0.923
N 2.391 -1.441 0.382
S 2.370 -3.075 0.359
O 1.779 -3.534 1.567
O 3.650 -3.505 -0.069
C 1.246 -3.550 -0.950
N 1.719 -3.181 -2.307
O 1.275 -3.822 -3.242
O 2.479 -2.230 -2.397
C 0.536 -4.872 -0.809
C -0.263 -3.623 -0.866
Br -1.272 -2.986 0.607
N 0.819 0.199 0.091
C -0.152 1.010 0.583
N -0.700 1.914 -0.251
H -0.299 4.500 -1.515
H -1.577 5.046 -2.628
H -1.065 3.353 -2.626
H -3.058 5.154 1.193
H -2.882 6.177 -0.239
H -1.437 5.563 0.592
H -0.326 -0.057 3.814
H 1.495 -1.547 2.899
H 2.699 -1.087 -0.519
H 0.659 -5.335 0.159
H 0.535 -5.510 -1.679
H -0.749 -3.392 -1.801

Frequencies (harmonic, cm-1): 10, 22, 26, 43, 68, 81, 82, 100, 113, 136, 155, 172, 175, 182, 195, 215, 227, 244, 249, 276, 290, 304, 315, 331, 367, 374, 387, 440, 446, 477, 486, 508, 545, 570, 600, 605, 620, 655, 671, 694, 712, 740, 742, 745, 769, 793, 808, 834, 837, 864, 889, 900, 918, 928, 944, 964, 970, 974, 1001, 1002, 1029, 1060, 1101, 1122, 1152, 1172, 1213, 1218, 1258, 1283, 1300, 1318, 1323, 1333, 1346, 1370, 1380, 1416, 1443, 1458, 1462, 1464, 1474, 1478, 1481, 1486, 1554, 1602, 1615, 1648, 3037, 3040, 3124, 3127, 3148, 3150, 3154, 3202, 3209, 3245, 3261, 3510
Zero-point energy: 649.3 kJ/mol
Entropy at 298.15 K (vibrations below 60 cm^-1 counted as 60): 669.8 J/(mol K)
Rotational constants (GHz): 0.323, 0.100, 0.096

CP(C)c1nnc2nc(CN[C@@H](Br)n3cncn3)ccc2n1, C12H14BrN8P

36
CP(C)c1nnc2nc(CN[C@@H](Br)n3cncn3)ccc2n1
C 2.197 4.185 3.471
P 1.842 2.496 4.081
C 0.176 2.728 4.812
C 1.360 1.707 2.502
N 0.508 0.635 2.647
N 0.151 -0.049 1.605
C 0.652 0.314 0.392
N 0.247 -0.441 -0.662
C 0.706 -0.118 -1.843
C 0.261 -0.911 -3.045
N -0.412 -2.149 -2.728
C -1.671 -2.082 -2.134
Br -3.002 -0.911 -3.181
N -2.237 -3.379 -2.029
C -2.998 -3.890 -1.042
N -3.380 -5.111 -1.347
C -2.817 -5.299 -2.572
N -2.118 -4.279 -3.032
C 1.593 0.980 -2.066
C 2.007 1.740 -1.014
C 1.525 1.405 0.276
N 1.883 2.119 1.366
H 3.101 4.169 2.866
H 1.378 4.586 2.875
H 2.368 4.828 4.333
H -0.255 1.753 5.030
H 0.287 3.278 5.746
H -0.492 3.277 4.149
H 1.140 -1.161 -3.639
H -0.372 -0.255 -3.660
H -0.426 -2.795 -3.506
H -1.658 -1.587 -1.174
H -3.229 -3.343 -0.144
H -2.921 -6.209 -3.135
H 1.927 1.192 -3.073
H 2.680 2.578 -1.124

Frequencies (harmonic, cm-1): 14, 19, 34, 36, 49, 61, 80, 115, 121, 156, 162, 175, 182, 194, 215, 227, 259, 260, 289, 317, 350, 373, 414, 418, 466, 490, 516, 548, 569, 584, 611, 646, 667, 690, 692, 720, 728, 740, 764, 818, 822, 834, 858, 865, 872, 890, 911, 926, 957, 968, 973, 988, 992, 1003, 1026, 1045, 1090, 1158, 1165, 1172, 1208, 1216, 1223, 1264, 1283, 1294, 1307, 1318, 1318, 1332, 1344, 1372, 1390, 1411, 1429, 1460, 1463, 1465, 1472, 1474, 1479, 1480, 1497, 1545, 1553, 1553, 1591, 1659, 2975, 3037, 3039, 3089, 3125, 3126, 3146, 3151, 3188, 3200, 3210, 3268, 3276, 3546
Zero-point energy: 706.1 kJ/mol
Entropy at 298.15 K (vibrations below 60 cm^-1 counted as 60): 635.9 J/(mol K)
Rotational constants (GHz): 0.432, 0.088, 0.082

CP(C)c1nnc2nc([Si](C)(C)C)c(Br)nc2n1, C10H15BrN5PSi

33
CP(C)c1nnc2nc([Si](C)(C)C)c(Br)nc2n1
C 3.810 -3.032 -2.764
P 4.200 -1.315 -2.248
C 5.129 -1.607 -0.700
C 2.582 -0.850 -1.536
N 1.510 -1.077 -2.372
N 0.321 -0.721 -1.998
C 0.187 -0.115 -0.789
N -1.070 0.252 -0.429
C -1.230 0.848 0.736
Si -3.034 1.332 1.155
C -3.159 3.184 1.325
C -3.580 0.454 2.707
C -4.044 0.754 -0.292
C -0.051 1.069 1.548
Br -0.262 1.927 3.222
N 1.158 0.732 1.238
C 1.298 0.117 0.030
N 2.527 -0.267 -0.355
H 3.443 -3.636 -1.935
H 4.717 -3.483 -3.163
H 3.060 -3.003 -3.551
H 5.296 -0.659 -0.193
H 4.599 -2.278 -0.026
H 6.095 -2.038 -0.960
H -2.564 3.569 2.151
H -4.200 3.460 1.500
H -2.836 3.680 0.409
H -3.426 -0.623 2.620
H -4.648 0.623 2.854
H -3.056 0.803 3.595
H -5.092 1.022 -0.144
H -3.980 -0.327 -0.413
H -3.699 1.207 -1.220

Frequencies (harmonic, cm-1): 24, 31, 41, 75, 88, 97, 109, 136, 140, 157, 164, 165, 172, 173, 188, 201, 216, 227, 236, 248, 274, 285, 306, 349, 386, 422, 444, 495, 550, 603, 621, 639, 653, 684, 688, 706, 707, 710, 741, 745, 777, 788, 816, 835, 856, 868, 871, 872, 889, 926, 973, 973, 1020, 1042, 1177, 1214, 1270, 1290, 1292, 1300, 1318, 1333, 1355, 1396, 1435, 1453, 1456, 1461, 1463, 1465, 1467, 1468, 1474, 1478, 1480, 1522, 1552, 1579, 3031, 3032, 3034, 3038, 3040, 3108, 3109, 3118, 3126, 3128, 3130, 3134, 3135, 3148, 3150
Zero-point energy: 637.4 kJ/mol
Entropy at 298.15 K (vibrations below 60 cm^-1 counted as 60): 635.6 J/(mol K)
Rotational constants (GHz): 0.544, 0.138, 0.116

CP(C)c1nncc(S)c1NC(=O)[C@@H]1SCCc2nncnc21, C13H15N6OPS2

38
CP(C)c1nncc(S)c1NC(=O)[C@@H]1SCCc2nncnc21
C -0.168 -1.969 -0.792
P -1.060 -2.081 0.815
C -1.946 -3.658 0.586
C -2.410 -0.880 0.466
N -3.627 -1.372 0.246
N -4.652 -0.547 0.011
C -4.435 0.757 -0.005
C -3.197 1.366 0.251
S -3.156 3.118 0.364
C -2.143 0.506 0.503
N -0.849 0.944 0.857
C -0.075 1.744 0.072
O -0.448 2.227 -0.978
C 1.341 1.978 0.646
S 2.248 3.258 -0.223
C 2.630 2.287 -1.698
C 3.540 1.118 -1.366
C 3.042 0.258 -0.238
N 3.585 -0.955 -0.155
N 3.238 -1.771 0.837
C 2.349 -1.332 1.718
N 1.738 -0.145 1.696
C 2.083 0.665 0.706
H 0.256 -0.974 -0.923
H -0.832 -2.181 -1.629
H 0.651 -2.688 -0.789
H -2.508 -3.677 -0.345
H -2.636 -3.815 1.412
H -1.203 -4.456 0.594
H -5.299 1.372 -0.220
H -2.021 3.277 -0.334
H -0.368 0.415 1.579
H 1.222 2.321 1.675
H 1.692 1.968 -2.148
H 3.122 2.969 -2.388
H 3.680 0.476 -2.236
H 4.526 1.492 -1.082
H 2.088 -2.012 2.516

Frequencies (harmonic, cm-1): 21, 39, 50, 70, 76, 82, 87, 121, 140, 149, 155, 181, 197, 207, 222, 234, 251, 259, 275, 289, 311, 330, 338, 355, 368, 395, 405, 414, 459, 510, 536, 551, 562, 590, 614, 624, 646, 687, 694, 701, 738, 750, 773, 780, 818, 824, 833, 848, 872, 890, 915, 922, 932, 956, 957, 965, 970, 977, 991, 1028, 1055, 1074, 1135, 1168, 1177, 1189, 1199, 1212, 1223, 1244, 1262, 1290, 1310, 1314, 1317, 1318, 1335, 1336, 1400, 1412, 1449, 1457, 1459, 1472, 1473, 1475, 1485, 1537, 1550, 1558, 1585, 1595, 1744, 2655, 3031, 3043, 3047, 3074, 3082, 3097, 3122, 3124, 3134, 3134, 3151, 3189, 3215, 3465
Zero-point energy: 731.6 kJ/mol
Entropy at 298.15 K (vibrations below 60 cm^-1 counted as 60): 645.3 J/(mol K)
Rotational constants (GHz): 0.305, 0.186, 0.127

CP(C)c1nnccc1[N+](=O)[O-], C6H8N3O2P

20
CP(C)c1nnccc1[N+](=O)[O-]
C -0.060 -1.256 2.099
P 1.006 -1.150 0.605
C 2.387 -0.180 1.314
C 0.129 0.202 -0.308
N 0.614 1.444 -0.149
N 0.120 2.479 -0.821
C -0.859 2.288 -1.700
C -1.413 1.039 -1.958
C -0.908 -0.006 -1.228
N -1.479 -1.337 -1.457
O -2.034 -1.533 -2.528
O -1.365 -2.153 -0.556
H -1.019 -1.698 1.847
H -0.207 -0.276 2.552
H 0.443 -1.904 2.816
H 2.930 -0.854 1.979
H 3.063 0.140 0.524
H 2.052 0.695 1.866
H -1.206 3.175 -2.210
H -2.195 0.886 -2.686

Frequencies (harmonic, cm-1): 35, 86, 102, 159, 166, 183, 216, 242, 251, 278, 328, 353, 400, 440, 511, 574, 675, 694, 729, 731, 755, 785, 841, 878, 884, 890, 923, 975, 997, 1037, 1106, 1132, 1138, 1211, 1315, 1331, 1343, 1385, 1434, 1460, 1465, 1474, 1485, 1564, 1588, 1636, 3038, 3040, 3121, 3128, 3148, 3160, 3206, 3232
Zero-point energy: 378.4 kJ/mol
Entropy at 298.15 K (vibrations below 60 cm^-1 counted as 60): 447.5 J/(mol K)
Rotational constants (GHz): 1.080, 0.823, 0.513